Calculated geometry (gas phase, Å, at the energy minimum)

38
C17H17N3O
H -0.7405 -3.0984 2.0180
C 2.5765 1.4250 -0.9099
H 4.2138 2.7981 -1.2421
H -2.1226 -1.1142 -1.5778
H 3.3225 4.5073 0.2942
H -1.7444 2.7697 2.7607
N -2.5589 -0.9491 1.3216
C -0.9240 -2.7768 1.0087
C -1.6156 -1.7745 -0.8944
C -0.7035 -2.7441 -1.2338
C -1.7587 -1.7981 0.5260
N -0.9642 0.7040 1.2612
C -0.8222 2.9339 2.2291
C 0.8766 2.1488 0.6703
C -0.1182 4.1472 2.3695
H -0.5883 -2.4970 -3.3120
H 2.9519 0.6857 -1.6033
H 0.3637 -4.0962 -0.0115
H -3.5423 -1.1399 1.4066
N -0.2962 -3.3432 -0.0669
C -0.1841 -3.1770 -2.5632
H 0.8700 0.2738 -0.4460
C -0.3350 1.9441 1.4056
H -0.1423 -5.3217 -2.1944
H -0.4204 -0.0389 0.8606
C 1.0608 4.3643 1.7095
H 1.6053 5.2910 1.8298
C 1.5816 3.3690 0.8479
O -3.0780 1.1340 2.0614
H -1.6381 -4.7415 -2.9180
H 0.9024 -3.0610 -2.5922
H -0.5222 4.9073 3.0232
C 2.7940 3.5750 0.1442
C -0.5566 -4.6164 -2.9150
H -0.1751 -4.8853 -3.8985
C 3.2884 2.6257 -0.7113
C -2.2577 0.3760 1.5810
C 1.4018 1.1936 -0.2387

Structure: CCc1cc(NC(=O)Nc2cccc3ccccc23)c[nH]1